# Bond dissociation enthalpy by substituent, computed (isolated molecules, 298.15 K, ±0.6 kcal/mol)

| substituent | molecule | product | bond dissociation enthalpy (kcal/mol) |
| --- | --- | --- | --- |
| amino | NC(CO)NC(=O)c1ccccc1 | NC(CO)NC(=O)c1c[c]ccc1 + [H] | 112.0 |
| aminomethyl | NCC(CO)NC(=O)c1ccccc1 | NCC(CO)NC(=O)c1c[c]ccc1 + [H] | 112.7 |
| methyl | CC(CO)NC(=O)c1ccccc1 | CC(CO)NC(=O)c1c[c]ccc1 + [H] | 112.8 |
| acetamido | CC(=O)NC(CO)NC(=O)c1ccccc1 | CC(=O)NC(CO)NC(=O)c1c[c]ccc1 + [H] | 112.8 |
| methoxy | COC(CO)NC(=O)c1ccccc1 | COC(CO)NC(=O)c1c[c]ccc1 + [H] | 112.8 |
| vinyl | C=CC(CO)NC(=O)c1ccccc1 | C=CC(CO)NC(=O)c1c[c]ccc1 + [H] | 112.8 |
| cyano | N#CC(CO)NC(=O)c1ccccc1 | N#CC(CO)NC(=O)c1c[c]ccc1 + [H] | 112.9 |
| cyclopropyl | O=C(NC(CO)C1CC1)c1ccccc1 | O=C(NC(CO)C1CC1)c1c[c]ccc1 + [H] | 112.9 |
| phenyl | O=C(NC(CO)c1ccccc1)c1ccccc1 | O=C(NC(CO)c1ccccc1)c1c[c]ccc1 + [H] | 112.9 |
| dimethylamino | CN(C)C(CO)NC(=O)c1ccccc1 | CN(C)C(CO)NC(=O)c1c[c]ccc1 + [H] | 112.9 |
| hydroxy | O=C(NC(O)CO)c1ccccc1 | O=C(NC(O)CO)c1c[c]ccc1 + [H] | 112.9 |
| trifluoromethyl | O=C(NC(CO)C(F)(F)F)c1ccccc1 | O=C(NC(CO)C(F)(F)F)c1c[c]ccc1 + [H] | 112.9 |
| methylthio | CSC(CO)NC(=O)c1ccccc1 | CSC(CO)NC(=O)c1c[c]ccc1 + [H] | 112.9 |
| carbamoyl | NC(=O)C(CO)NC(=O)c1ccccc1 | NC(=O)C(CO)NC(=O)c1c[c]ccc1 + [H] | 112.9 |
| chloro | O=C(NC(Cl)CO)c1ccccc1 | O=C(NC(Cl)CO)c1c[c]ccc1 + [H] | 113.0 |
| tert-butyl | CC(C)(C)C(CO)NC(=O)c1ccccc1 | CC(C)(C)C(CO)NC(=O)c1c[c]ccc1 + [H] | 113.0 |
| formyl | O=CC(CO)NC(=O)c1ccccc1 | O=CC(CO)NC(=O)c1c[c]ccc1 + [H] | 113.0 |
| bromo | O=C(NC(Br)CO)c1ccccc1 | O=C(NC(Br)CO)c1c[c]ccc1 + [H] | 113.0 |
| acetoxy | CC(=O)OC(CO)NC(=O)c1ccccc1 | CC(=O)OC(CO)NC(=O)c1c[c]ccc1 + [H] | 113.0 |
| H | O=C(NCCO)c1ccccc1 | O=C(NCCO)c1c[c]ccc1 + [H] | 113.0 |
| hydroxymethyl | O=C(NC(CO)CO)c1ccccc1 | O=C(NC(CO)CO)c1c[c]ccc1 + [H] | 113.0 |
| fluoro | O=C(NC(F)CO)c1ccccc1 | O=C(NC(F)CO)c1c[c]ccc1 + [H] | 113.0 |
| methoxycarbonyl | COC(=O)C(CO)NC(=O)c1ccccc1 | COC(=O)C(CO)NC(=O)c1c[c]ccc1 + [H] | 113.0 |
| mercapto | O=C(NC(S)CO)c1ccccc1 | O=C(NC(S)CO)c1c[c]ccc1 + [H] | 113.0 |
| ethyl | CCC(CO)NC(=O)c1ccccc1 | CCC(CO)NC(=O)c1c[c]ccc1 + [H] | 113.1 |
| ethynyl | C#CC(CO)NC(=O)c1ccccc1 | C#CC(CO)NC(=O)c1c[c]ccc1 + [H] | 113.1 |
| nitro | O=C(NC(CO)[N+](=O)[O-])c1ccccc1 | O=C(NC(CO)[N+](=O)[O-])c1c[c]ccc1 + [H] | 113.1 |
| methylsulfonyl | CS(=O)(=O)C(CO)NC(=O)c1ccccc1 | CS(=O)(=O)C(CO)NC(=O)c1c[c]ccc1 + [H] | 113.2 |
| carboxy | O=C(NC(CO)C(=O)O)c1ccccc1 | O=C(NC(CO)C(=O)O)c1c[c]ccc1 + [H] | 113.2 |
| acetyl | CC(=O)C(CO)NC(=O)c1ccccc1 | CC(=O)C(CO)NC(=O)c1c[c]ccc1 + [H] | 113.2 |
| isopropyl | CC(C)C(CO)NC(=O)c1ccccc1 | CC(C)C(CO)NC(=O)c1c[c]ccc1 + [H] | 113.8 |

| substituent | molecule | product | bond dissociation enthalpy (kcal/mol) |
| --- | --- | --- | --- |
| vinyl | C=CC(C#N)NC(=O)c1ccccc1 | C=C[CH]C#N + [NH]C(=O)c1ccccc1 | 72.4 |
| ethynyl | C#CC(C#N)NC(=O)c1ccccc1 | C#C[CH]C#N + [NH]C(=O)c1ccccc1 | 72.8 |
| phenyl | N#CC(NC(=O)c1ccccc1)c1ccccc1 | N#C[CH]c1ccccc1 + [NH]C(=O)c1ccccc1 | 73.6 |
| methylthio | CSC(C#N)NC(=O)c1ccccc1 | CS[CH]C#N + [NH]C(=O)c1ccccc1 | 75.6 |
| cyano | N#CC(C#N)NC(=O)c1ccccc1 | N#C[CH]C#N + [NH]C(=O)c1ccccc1 | 76.1 |
| dimethylamino | CN(C)C(C#N)NC(=O)c1ccccc1 | CN(C)[CH]C#N + [NH]C(=O)c1ccccc1 | 76.5 |
| mercapto | N#CC(S)NC(=O)c1ccccc1 | N#C[CH]S + [NH]C(=O)c1ccccc1 | 78.3 |
| amino | N#CC(N)NC(=O)c1ccccc1 | N#C[CH]N + [NH]C(=O)c1ccccc1 | 78.7 |
| formyl | N#CC(C=O)NC(=O)c1ccccc1 | N#C[CH]C=O + [NH]C(=O)c1ccccc1 | 79.5 |
| acetamido | CC(=O)NC(C#N)NC(=O)c1ccccc1 | CC(=O)N[CH]C#N + [NH]C(=O)c1ccccc1 | 79.8 |
| acetyl | CC(=O)C(C#N)NC(=O)c1ccccc1 | CC(=O)[CH]C#N + [NH]C(=O)c1ccccc1 | 81.0 |
| cyclopropyl | N#CC(NC(=O)c1ccccc1)C1CC1 | N#C[CH]C1CC1 + [NH]C(=O)c1ccccc1 | 81.1 |
| carboxy | N#CC(NC(=O)c1ccccc1)C(=O)O | N#C[CH]C(=O)O + [NH]C(=O)c1ccccc1 | 81.2 |
| methoxycarbonyl | COC(=O)C(C#N)NC(=O)c1ccccc1 | COC(=O)[CH]C#N + [NH]C(=O)c1ccccc1 | 81.7 |
| methoxy | COC(C#N)NC(=O)c1ccccc1 | CO[CH]C#N + [NH]C(=O)c1ccccc1 | 82.3 |
| carbamoyl | N#CC(NC(=O)c1ccccc1)C(N)=O | N#C[CH]C(N)=O + [NH]C(=O)c1ccccc1 | 82.5 |
| chloro | N#CC(Cl)NC(=O)c1ccccc1 | N#C[CH]Cl + [NH]C(=O)c1ccccc1 | 83.1 |
| H | N#CCNC(=O)c1ccccc1 | [CH2]C#N + [NH]C(=O)c1ccccc1 | 83.5 |
| methyl | CC(C#N)NC(=O)c1ccccc1 | C[CH]C#N + [NH]C(=O)c1ccccc1 | 83.9 |
| bromo | N#CC(Br)NC(=O)c1ccccc1 | N#C[CH]Br + [NH]C(=O)c1ccccc1 | 84.4 |
| ethyl | CCC(C#N)NC(=O)c1ccccc1 | CC[CH]C#N + [NH]C(=O)c1ccccc1 | 84.5 |
| hydroxy | N#CC(O)NC(=O)c1ccccc1 | N#C[CH]O + [NH]C(=O)c1ccccc1 | 84.7 |
| tert-butyl | CC(C)(C)C(C#N)NC(=O)c1ccccc1 | CC(C)(C)[CH]C#N + [NH]C(=O)c1ccccc1 | 85.5 |
| isopropyl | CC(C)C(C#N)NC(=O)c1ccccc1 | CC(C)[CH]C#N + [NH]C(=O)c1ccccc1 | 85.6 |
| acetoxy | CC(=O)OC(C#N)NC(=O)c1ccccc1 | CC(=O)O[CH]C#N + [NH]C(=O)c1ccccc1 | 86.3 |
| aminomethyl | N#CC(CN)NC(=O)c1ccccc1 | N#C[CH]CN + [NH]C(=O)c1ccccc1 | 86.5 |
| trifluoromethyl | N#CC(NC(=O)c1ccccc1)C(F)(F)F | N#C[CH]C(F)(F)F + [NH]C(=O)c1ccccc1 | 86.6 |
| hydroxymethyl | N#CC(CO)NC(=O)c1ccccc1 | N#C[CH]CO + [NH]C(=O)c1ccccc1 | 86.8 |
| methylsulfonyl | CS(=O)(=O)C(C#N)NC(=O)c1ccccc1 | CS(=O)(=O)[CH]C#N + [NH]C(=O)c1ccccc1 | 87.0 |
| nitro | N#CC(NC(=O)c1ccccc1)[N+](=O)[O-] | N#C[CH][N+](=O)[O-] + [NH]C(=O)c1ccccc1 | 87.9 |
| fluoro | N#CC(F)NC(=O)c1ccccc1 | N#C[CH]F + [NH]C(=O)c1ccccc1 | 89.9 |

| substituent | molecule | product | bond dissociation enthalpy (kcal/mol) |
| --- | --- | --- | --- |
| vinyl | C=CCOC(=O)c1cccc(C=C)c1 | C=C[CH]OC(=O)c1cccc(C=C)c1 + [H] | 83.1 |
| phenyl | C=Cc1cccc(C(=O)OCc2ccccc2)c1 | C=Cc1cccc(C(=O)O[CH]c2ccccc2)c1 + [H] | 86.0 |
| ethynyl | C#CCOC(=O)c1cccc(C=C)c1 | C#C[CH]OC(=O)c1cccc(C=C)c1 + [H] | 87.3 |
| formyl | C=Cc1cccc(C(=O)OCC=O)c1 | C=Cc1cccc(C(=O)O[CH]C=O)c1 + [H] | 87.9 |
| acetyl | C=Cc1cccc(C(=O)OCC(C)=O)c1 | C=Cc1cccc(C(=O)O[CH]C(C)=O)c1 + [H] | 89.9 |
| cyano | C=Cc1cccc(C(=O)OCC#N)c1 | C=Cc1cccc(C(=O)O[CH]C#N)c1 + [H] | 90.2 |
| carboxy | C=Cc1cccc(C(=O)OCC(=O)O)c1 | C=Cc1cccc(C(=O)O[CH]C(=O)O)c1 + [H] | 92.0 |
| methoxycarbonyl | C=Cc1cccc(C(=O)OCC(=O)OC)c1 | C=Cc1cccc(C(=O)O[CH]C(=O)OC)c1 + [H] | 92.3 |
| carbamoyl | C=Cc1cccc(C(=O)OCC(N)=O)c1 | C=Cc1cccc(C(=O)O[CH]C(N)=O)c1 + [H] | 92.7 |
| methylthio | C=Cc1cccc(C(=O)OCSC)c1 | C=Cc1cccc(C(=O)O[CH]SC)c1 + [H] | 94.3 |
| cyclopropyl | C=Cc1cccc(C(=O)OCC2CC2)c1 | C=Cc1cccc(C(=O)O[CH]C2CC2)c1 + [H] | 95.8 |
| dimethylamino | C=Cc1cccc(C(=O)OCN(C)C)c1 | C=Cc1cccc(C(=O)O[CH]N(C)C)c1 + [H] | 95.8 |
| mercapto | C=Cc1cccc(C(=O)OCS)c1 | C=Cc1cccc(C(=O)O[CH]S)c1 + [H] | 96.6 |
| amino | C=Cc1cccc(C(=O)OCN)c1 | C=Cc1cccc(C(=O)O[CH]N)c1 + [H] | 96.8 |
| methyl | C=Cc1cccc(C(=O)OCC)c1 | C=Cc1cccc(C(=O)O[CH]C)c1 + [H] | 97.6 |
| hydroxy | C=Cc1cccc(C(=O)OCO)c1 | C=Cc1cccc(C(=O)O[CH]O)c1 + [H] | 97.9 |
| ethyl | C=Cc1cccc(C(=O)OCCC)c1 | C=Cc1cccc(C(=O)O[CH]CC)c1 + [H] | 98.0 |
| aminomethyl | C=Cc1cccc(C(=O)OCCN)c1 | C=Cc1cccc(C(=O)O[CH]CN)c1 + [H] | 98.0 |
| methoxy | C=Cc1cccc(C(=O)OCOC)c1 | C=Cc1cccc(C(=O)O[CH]OC)c1 + [H] | 98.1 |
| isopropyl | C=Cc1cccc(C(=O)OCC(C)C)c1 | C=Cc1cccc(C(=O)O[CH]C(C)C)c1 + [H] | 98.1 |
| chloro | C=Cc1cccc(C(=O)OCCl)c1 | C=Cc1cccc(C(=O)O[CH]Cl)c1 + [H] | 98.1 |
| tert-butyl | C=Cc1cccc(C(=O)OCC(C)(C)C)c1 | C=Cc1cccc(C(=O)O[CH]C(C)(C)C)c1 + [H] | 98.6 |
| methylsulfonyl | C=Cc1cccc(C(=O)OCS(C)(=O)=O)c1 | C=Cc1cccc(C(=O)O[CH]S(C)(=O)=O)c1 + [H] | 98.8 |
| bromo | C=Cc1cccc(C(=O)OCBr)c1 | C=Cc1cccc(C(=O)O[CH]Br)c1 + [H] | 99.1 |
| hydroxymethyl | C=Cc1cccc(C(=O)OCCO)c1 | C=Cc1cccc(C(=O)O[CH]CO)c1 + [H] | 99.1 |
| H | C=Cc1cccc(C(=O)OC)c1 | [CH2]OC(=O)c1cccc(C=C)c1 + [H] | 99.2 |
| acetamido | C=Cc1cccc(C(=O)OCNC(C)=O)c1 | C=Cc1cccc(C(=O)O[CH]NC(C)=O)c1 + [H] | 99.4 |
| trifluoromethyl | C=Cc1cccc(C(=O)OCC(F)(F)F)c1 | C=Cc1cccc(C(=O)O[CH]C(F)(F)F)c1 + [H] | 99.6 |
| nitro | C=Cc1cccc(C(=O)OC[N+](=O)[O-])c1 | C=Cc1cccc(C(=O)O[CH][N+](=O)[O-])c1 + [H] | 99.8 |
| acetoxy | C=Cc1cccc(C(=O)OCOC(C)=O)c1 | C=Cc1cccc(C(=O)O[CH]OC(C)=O)c1 + [H] | 100.7 |
| fluoro | C=Cc1cccc(C(=O)OCF)c1 | C=Cc1cccc(C(=O)O[CH]F)c1 + [H] | 101.2 |